**Calculated bond dissociation enthalpies (gas phase, 298.15 K, machine-learned potential, ±0.6 kcal/mol)**

NC(=O)c1cccc2cc(CO)[nH]c12:

bond: radicals formed | bond dissociation enthalpy (kcal/mol)
- C-N: [NH2] + O=[C]c1cccc2cc(CO)[nH]c12 | 99.1
- C-C: N[C]=O + OCc1cc2ccc[c]c2[nH]1 | 106.2
- C-C: NC(=O)c1cccc2c[c][nH]c12 + [CH2]O | 107.2
- C-O: [CH2]c1cc2cccc(C(N)=O)c2[nH]1 + [OH] | 78.6
- N-H: [NH]C(=O)c1cccc2cc(CO)[nH]c12 + [H] | 111.7
- C-H: NC(=O)c1[c]ccc2cc(CO)[nH]c12 + [H] | 111.1
- C-H: NC(=O)c1c[c]cc2cc(CO)[nH]c12 + [H] | 113.3
- C-H: NC(=O)c1cc[c]c2cc(CO)[nH]c12 + [H] | 113.0
- C-H: NC(=O)c1cccc2[c]c(CO)[nH]c12 + [H] | 120.0
- C-H: NC(=O)c1cccc2cc([CH]O)[nH]c12 + [H] | 82.4
- O-H: NC(=O)c1cccc2cc(C[O])[nH]c12 + [H] | 106.0
- N-H: NC(=O)c1cccc2c1[N]C(CO)=C2 + [H] | 91.5

COc1ccc(CN(C)C=O)cc1:

- C-O: [CH3] + CN(C=O)Cc1ccc([O])cc1 | 64.8
- C-O: C[O] + CN(C=O)Cc1cc[c]cc1 | 101.9
- C-C: COc1cc[c]cc1 + [CH2]N(C)C=O | 97.3
- C-N: [CH2]c1ccc(OC)cc1 + C[N]C=O | 81.6
- C-N: COc1ccc(C[N]C=O)cc1 + [CH3] | 93.4
- C-N: C[N]Cc1ccc(OC)cc1 + [CH]=O | 95.2
- C-H: [CH2]Oc1ccc(CN(C)C=O)cc1 + [H] | 97.7
- C-H: COc1[c]cc(CN(C)C=O)cc1 + [H] | 112.4
- C-H: COc1c[c]c(CN(C)C=O)cc1 + [H] | 112.4
- C-H: COc1ccc([CH]N(C)C=O)cc1 + [H] | 86.3
- C-H: [CH2]N(C=O)Cc1ccc(OC)cc1 + [H] | 94.1
- C-H: COc1ccc(CN(C)[C]=O)cc1 + [H] | 94.3

COC1CCCC1NC(C)=O:

- C-O: [CH3] + CC(=O)NC1CCCC1[O] | 84.2
- C-O: C[O] + CC(=O)NC1[CH]CCC1 | 86.0
- C-N: COC1[CH]CCC1 + CC([NH])=O | 96.2
- C-N: COC1CCCC1[NH] + C[C]=O | 98.0
- C-C: COC1CCCC1N[C]=O + [CH3] | 88.4
- C-H: [CH2]OC1CCCC1NC(C)=O + [H] | 96.1
- C-H: CO[C]1CCCC1NC(C)=O + [H] | 95.2
- C-H: COC1[CH]CCC1NC(C)=O + [H] | 97.1
- C-H: COC1C[CH]CC1NC(C)=O + [H] | 96.9
- C-H: COC1CC[CH]C1NC(C)=O + [H] | 98.0
- C-H: COC1CCC[C]1NC(C)=O + [H] | 92.2
- N-H: COC1CCCC1[N]C(C)=O + [H] | 107.3
- C-H: [CH2]C(=O)NC1CCCC1OC + [H] | 98.9